Conformers, calculated (gas phase, atoms numbered as in the SMILES, hydrogens last, from a machine-learned potential, ±0.4 kJ/mol):

CNC(F)(F)c1cc2c(nc1Cl)CC[C@H](/C=N\OC)C2:

conformer,shape,energy above the lowest (kJ/mol)
1,C1-N2-C3-F4 48°; N2-C3-C6-C7 113°; C14-C15-C16-N17 158°; C16-N17-O18-C19 -177°,0.0
2,C1-N2-C3-F4 -50°; N2-C3-C6-C7 -115°; C14-C15-C16-N17 158°; C16-N17-O18-C19 -176°,0.1
3,C1-N2-C3-F4 66°; N2-C3-C6-C7 -112°; C14-C15-C16-N17 163°; C16-N17-O18-C19 -179°,3.6
4,C1-N2-C3-F4 -177°; N2-C3-C6-C7 -116°; C14-C15-C16-N17 159°; C16-N17-O18-C19 -178°,6.6

CC(=O)[C@H]1CC[C@@H]1[Si](C)(C)CB(O)O:

conformer,shape,energy above the lowest (kJ/mol)
1,C1-C2-C4-C5 175°; C6-C7-Si8-C9 -46°; C7-Si8-C11-B12 -56°; Si8-C11-B12-O13 -79°; C11-B12-O13-H32 -3°,0.0
2,C1-C2-C4-C5 67°; C6-C7-Si8-C9 -43°; C7-Si8-C11-B12 -51°; Si8-C11-B12-O13 -81°; C11-B12-O13-H32 -3°,0.8
3,C1-C2-C4-C5 176°; C6-C7-Si8-C9 -172°; C7-Si8-C11-B12 44°; Si8-C11-B12-O13 -98°; C11-B12-O13-H32 176°,1.0
4,C1-C2-C4-C5 176°; C6-C7-Si8-C9 -169°; C7-Si8-C11-B12 171°; Si8-C11-B12-O13 -95°; C11-B12-O13-H32 178°,1.3
5,C1-C2-C4-C5 87°; C6-C7-Si8-C9 -48°; C7-Si8-C11-B12 -170°; Si8-C11-B12-O13 96°; C11-B12-O13-H32 -177°,3.6

CO/C=C/C(=O)C[N+](=O)[O-]:

conformer,shape,energy above the lowest (kJ/mol)
1,C1-O2-C3-C4 0°; C3-C4-C5-O6 -1°; C4-C5-C7-N8 -8°; C5-C7-N8-O9 91°,0.0
2,C1-O2-C3-C4 -2°; C3-C4-C5-O6 170°; C4-C5-C7-N8 -60°; C5-C7-N8-O9 -59°,6.1
3,C1-O2-C3-C4 0°; C3-C4-C5-O6 180°; C4-C5-C7-N8 -179°; C5-C7-N8-O9 -90°,7.3
4,C1-O2-C3-C4 -177°; C3-C4-C5-O6 4°; C4-C5-C7-N8 15°; C5-C7-N8-O9 -92°,9.9

CO/C=C\C(=O)C[N+](=O)[O-]:

conformer,shape,energy above the lowest (kJ/mol)
1,C1-O2-C3-C4 -158°; C3-C4-C5-O6 -176°; C4-C5-C7-N8 61°; C5-C7-N8-O9 -160°,0.0
2,C1-O2-C3-C4 163°; C3-C4-C5-O6 176°; C4-C5-C7-N8 -63°; C5-C7-N8-O9 -20°,0.1
3,C1-O2-C3-C4 -180°; C3-C4-C5-O6 180°; C4-C5-C7-N8 180°; C5-C7-N8-O9 -89°,2.6

CC(=O)N1C[C@H](C#N)CC1=O:

conformer,shape,energy above the lowest (kJ/mol)
1,C1-C2-N4-C5 -180°,0.0
2,C1-C2-N4-C5 178°,1.7
3,C1-C2-N4-C5 1°,33.5

CC(=O)O[C@H]1CN(C(F)(F)F)CCO1:

conformer,shape,energy above the lowest (kJ/mol)
1,C1-C2-O4-C5 178°; C2-O4-C5-C6 80°; C6-N7-C8-F9 176°; O4 on C5 axial; C8 on N7 equatorial,0.0
2,C1-C2-O4-C5 176°; C2-O4-C5-C6 158°; C6-N7-C8-F9 -176°; O4 on C5 equatorial; C8 on N7 equatorial,2.7
3,C1-C2-O4-C5 178°; C2-O4-C5-C6 87°; C6-N7-C8-F9 -176°; O4 on C5 equatorial; C8 on N7 equatorial,6.9
4,C1-C2-O4-C5 -180°; C2-O4-C5-C6 78°; C6-N7-C8-F9 65°,17.2
5,C1-C2-O4-C5 -174°; C2-O4-C5-C6 -63°; C6-N7-C8-F9 -56°; O4 on C5 equatorial; C8 on N7 equatorial,17.8